# Geometry, computed (isolated molecules, Å, at the energy minimum)

9
C3HFN4
H 0.024 -0.241 -2.013
C 0.360 -1.880 0.204
N -0.282 1.429 -0.712
N -0.028 0.235 1.213
C -0.257 1.388 0.642
N 0.112 -0.560 0.103
F -0.454 2.461 1.349
N 0.572 -3.017 0.241
C -0.046 0.184 -1.027

Structure: N#Cn1cnc(F)n1

25
C9H12O3S
C -1.475 -1.619 1.474
S 1.409 -1.053 -2.147
H -0.061 2.192 -1.701
C 1.678 1.392 -2.822
C -0.849 -0.368 -0.623
H 1.548 -0.090 1.007
H 3.118 -0.082 -3.592
H 0.709 1.735 2.477
H 0.750 -0.666 2.461
H -2.978 -2.711 1.329
O -1.292 1.296 2.150
C 0.580 -0.169 1.505
H -1.434 0.597 2.795
H -1.447 0.503 -0.353
H 0.234 -1.934 0.349
C -0.336 -1.050 0.658
O -1.638 -1.486 2.663
O -2.304 -2.371 0.727
H -1.504 -1.060 -1.151
C 0.539 1.335 -1.971
H 0.121 1.825 0.824
C 2.252 0.169 -3.003
C 0.064 1.244 1.743
H 2.051 2.297 -3.276
C 0.263 0.074 -1.521

Structure: O=C(O)[C@H](CCO)Cc1cccs1

24
C8H10O4S2
C -0.838 0.240 -0.552
C 3.608 0.433 0.407
O -0.666 2.494 0.137
H 1.976 -0.165 1.789
C 1.562 -0.409 -0.309
C 0.150 -0.905 -0.308
H -0.632 0.742 -1.498
S 2.409 -0.116 -1.777
C -2.902 -1.288 0.647
C 2.327 -0.065 0.772
H 4.658 0.780 -1.495
H -0.056 -1.352 0.664
O -2.477 -1.241 -1.917
H -2.749 -0.670 1.527
C -0.810 1.243 0.577
C 3.788 0.463 -0.945
H -3.950 -1.555 0.534
S -2.522 -0.349 -0.797
H -2.286 -2.182 0.671
H -0.005 -1.662 -1.077
H -0.675 3.070 0.913
O -0.898 0.944 1.741
O -3.370 0.805 -0.818
H 4.360 0.747 1.114

Structure: CS(=O)(=O)[C@H](Cc1cccs1)C(=O)O

18
C7H8BrNO
H 0.839 1.431 -2.116
C 0.873 1.622 0.047
C -2.121 -2.835 -0.228
C 0.972 0.817 -1.230
Br -0.723 2.758 -0.004
H 1.746 0.111 1.240
H 1.974 0.382 -1.282
H -0.276 -1.036 1.897
N -0.492 -0.866 -0.158
C 0.004 -0.341 -1.344
C -1.353 -1.908 -0.239
O -0.269 -0.830 -2.416
H 1.693 2.328 0.125
H -1.291 0.311 1.378
H 0.774 1.252 2.173
C 0.820 0.693 1.240
H -2.798 -3.651 -0.249
C -0.372 -0.237 1.166

Structure: C#CN1CC[C@H](Br)CC1=O